Bonds broken and formed (calculated, gas phase, 298.15 K, bond dissociation enthalpies in kcal/mol, from a machine-learned potential, ±0.6 kcal/mol):

COCCc1cccc(OC)c1 + chloromethane (CCl) -> methane (C) + COc1cccc(CCOCCl)c1: ΔH -8.5 kcal/mol
  broken: H-C in COCCc1cccc(OC)c1 96.2, C-Cl in chloromethane (CCl) 83.6
  formed: H-C in methane (C) 104.7, C-Cl in COc1cccc(CCOCCl)c1 83.6